Computed conformers (gas phase, atoms numbered as in the SMILES, hydrogens last, ±0.4 kJ/mol)

**C#Cc1cccc(S(=O)(=O)NCS)c1**

| conformer | shape | relative energy (kJ/mol) |
| --- | --- | --- |
| 1 | C6-C7-S8-O9 155°; C7-S8-N11-C12 64°; S8-N11-C12-S13 174°; N11-C12-S13-H22 -65° | 0.0 |
| 2 | C6-C7-S8-O9 -169°; C7-S8-N11-C12 84°; S8-N11-C12-S13 179°; N11-C12-S13-H22 64° | 3.7 |
| 3 | C6-C7-S8-O9 5°; C7-S8-N11-C12 83°; S8-N11-C12-S13 -180°; N11-C12-S13-H22 64° | 3.9 |
| 4 | C6-C7-S8-O9 5°; C7-S8-N11-C12 84°; S8-N11-C12-S13 180°; N11-C12-S13-H22 -86° | 8.5 |

**C#Cc1cccc(S(=O)(=O)NC[N+](=O)[O-])c1**

| conformer | shape | relative energy (kJ/mol) |
| --- | --- | --- |
| 1 | C6-C7-S8-O9 156°; C7-S8-N11-C12 68°; S8-N11-C12-N13 -86°; N11-C12-N13-O14 -25° | 0.0 |
| 2 | C6-C7-S8-O9 164°; C7-S8-N11-C12 -99°; S8-N11-C12-N13 -78°; N11-C12-N13-O14 161° | 9.0 |
| 3 | C6-C7-S8-O9 167°; C7-S8-N11-C12 -92°; S8-N11-C12-N13 -77°; N11-C12-N13-O14 -23° | 9.0 |
| 4 | C6-C7-S8-O9 -13°; C7-S8-N11-C12 -95°; S8-N11-C12-N13 -77°; N11-C12-N13-O14 162° | 9.1 |
| 5 | C6-C7-S8-O9 143°; C7-S8-N11-C12 90°; S8-N11-C12-N13 77°; N11-C12-N13-O14 -161° | 9.2 |

**C=CCNS(=O)(=O)c1cccc(Br)c1**

| conformer | shape | relative energy (kJ/mol) |
| --- | --- | --- |
| 1 | C1-C2-C3-N4 120°; C2-C3-N4-S5 167°; C3-N4-S5-O6 -51°; N4-S5-C8-C9 -93° | 0.0 |
| 2 | C1-C2-C3-N4 -10°; C2-C3-N4-S5 165°; C3-N4-S5-O6 -50°; N4-S5-C8-C9 88° | 1.7 |
| 3 | C1-C2-C3-N4 10°; C2-C3-N4-S5 -166°; C3-N4-S5-O6 51°; N4-S5-C8-C9 92° | 2.0 |
| 4 | C1-C2-C3-N4 -9°; C2-C3-N4-S5 168°; C3-N4-S5-O6 164°; N4-S5-C8-C9 -71° | 5.5 |

**C=CCNS(=O)(=O)c1cccc(C(=O)O)c1**

| conformer | shape | relative energy (kJ/mol) |
| --- | --- | --- |
| 1 | C1-C2-C3-N4 -122°; C2-C3-N4-S5 -168°; C3-N4-S5-O6 50°; N4-S5-C8-C9 95°; C11-C12-C13-O14 0° | 0.0 |
| 2 | C1-C2-C3-N4 -9°; C2-C3-N4-S5 166°; C3-N4-S5-O6 177°; N4-S5-C8-C9 89°; C11-C12-C13-O14 0° | 1.8 |
| 3 | C1-C2-C3-N4 9°; C2-C3-N4-S5 -166°; C3-N4-S5-O6 51°; N4-S5-C8-C9 94°; C11-C12-C13-O14 1° | 2.0 |
| 4 | C1-C2-C3-N4 -8°; C2-C3-N4-S5 168°; C3-N4-S5-O6 31°; N4-S5-C8-C9 117°; C11-C12-C13-O14 -1° | 5.0 |
| 5 | C1-C2-C3-N4 7°; C2-C3-N4-S5 -168°; C3-N4-S5-O6 -163°; N4-S5-C8-C9 75°; C11-C12-C13-O14 0° | 5.1 |